**Geometry, calculated (gas phase, Å, at the energy minimum)**

25
C6H15N3O
H 2.1446 -1.9100 -0.0515
H -1.2293 -0.8480 -3.6995
C -2.4742 -0.3585 -0.2188
H -2.3481 1.9706 0.8612
H -0.9438 1.1282 1.5555
N 1.1868 -0.2112 0.7990
N -0.2143 -0.3159 -2.2417
O -1.4768 -0.4713 -2.8530
H 2.2782 1.3063 1.7315
C 1.2679 -1.6423 0.5579
H 0.3777 -1.9850 0.0348
H -0.7282 2.4388 0.3754
H -2.2379 -0.9438 0.6776
H 1.3349 -2.1633 1.5113
C -0.2917 0.2647 -1.0939
N -1.4571 0.6574 -0.4558
H 3.2908 0.0898 0.9247
H 1.1585 1.5818 -0.2404
C 1.0466 0.5181 -0.4548
C -1.3495 1.5908 0.6516
H 2.4639 -0.2996 2.4450
H -2.5540 -1.0192 -1.0722
C 2.3691 0.2443 1.5068
H -3.4342 0.1325 -0.0658
H 1.8201 0.2448 -1.1848

Structure: CN(C)C/C(=N/O)N(C)C

23
C11H9N3
C -0.6427 -0.0732 0.3959
C -2.4756 -0.0228 2.5025
H 3.3724 0.9393 -3.4952
H 1.0150 -0.7290 -3.6230
H 3.8617 -0.6800 -2.9916
N -4.1693 0.0218 4.4640
H 0.7423 0.7543 1.8178
H -2.2431 -0.8898 -0.7672
H 2.2583 0.7021 0.0924
C 2.1195 0.0630 -1.9968
N 1.0540 -0.4426 -2.6623
N -0.0505 -0.5551 -1.9081
C 3.4449 0.2643 -2.6432
C 1.6762 0.2972 -0.7158
C -1.9534 -0.5230 0.2060
C -1.1714 0.4298 2.7025
C -3.4143 0.0009 3.5855
C 0.3184 -0.1039 -0.7102
C -2.8642 -0.4996 1.2477
H -3.8753 -0.8495 1.0998
H -0.8764 0.7973 3.6743
C -0.2660 0.4026 1.6534
H 4.1396 0.6959 -1.9285

Structure: Cc1cc(-c2ccc(C#N)cc2)n[nH]1